**Vibrations of NCOCc1cn[nH]c1CCO, C7H13N3O2, calculated (gas phase, harmonic)**

Frequencies (harmonic, cm-1): 35, 66, 79, 94, 126, 166, 219, 245, 260, 298, 377, 390, 400, 474, 526, 549, 634, 672, 692, 732, 769, 840, 869, 884, 946, 953, 961, 996, 1015, 1060, 1069, 1111, 1134, 1186, 1194, 1208, 1239, 1249, 1264, 1283, 1333, 1362, 1373, 1396, 1404, 1408, 1447, 1456, 1467, 1482, 1516, 1516, 1528, 1542, 1632, 1679, 2995, 3006, 3024, 3036, 3044, 3072, 3090, 3095, 3247, 3522, 3612, 3615, 3671
Zero-point energy: 561 kJ/mol
Entropy at 298.15 K (vibrations below 60 cm^-1 counted as 60): 456.1 J/(mol K)
Rotational constants (GHz): 1.388, 0.660, 0.490